**Reaction thermochemistry, computed (isolated molecules, 298.15 K, ±0.7 kcal/mol)**

reaction	ΔH (kcal/mol)	ΔG (kcal/mol)
Cc1cc([N+](=O)[O-])c(-c2ccccc2)nn1 + O = Cc1ccc(-c2ccccc2)nn1 + O[N+](=O)[O-]	22.3	21.0
CN(CCl)[SiH2]COC(F)(F)F + Cl = CN(C)[SiH2]COC(F)(F)F + ClCl	33.9	32.7
CC(C)(C)C1CCC(N)CC1 + 2 O = CC(C)(C)C1CCC([N+](=O)[O-])CC1 + 3 [H][H]	102.2	98.8
NCC(N)=O + O=C(O)CCO = NC(=O)CNC(=O)CCO + O	-7.1	-4.5
O=NC(CCl)Cc1ccc(C(F)(F)F)cc1 + Cl = CC(Cc1ccc(C(F)(F)F)cc1)N=O + ClCl	27.3	26.1
N#CC(O)c1ccc(F)o1 = O=Cc1ccc(F)o1 + C#N	7.8	-2.8